**Computed conformers of O=C(CCl)C(=O)[C@H]1CO1 (isolated molecules, atoms numbered as in the SMILES, hydrogens last, ±0.1 kcal/mol)**

{"conformer": "1", "shape": "O1-C2-C3-Cl4 -128°; O1-C2-C5-O6 -124°; C2-C5-C7-C8 -39°", "relative_energy_kcal_per_mol": 0.00}
{"conformer": "2", "shape": "O1-C2-C3-Cl4 -109°; O1-C2-C5-O6 -157°; C2-C5-C7-C8 138°", "relative_energy_kcal_per_mol": 0.57}
{"conformer": "3", "shape": "O1-C2-C3-Cl4 1°; O1-C2-C5-O6 177°; C2-C5-C7-C8 138°", "relative_energy_kcal_per_mol": 0.60}
{"conformer": "4", "shape": "O1-C2-C3-Cl4 111°; O1-C2-C5-O6 154°; C2-C5-C7-C8 135°", "relative_energy_kcal_per_mol": 0.76}

14
O=C(CCl)C(=O)[C@H]1CO1 conformer 1, 0.00 kcal/mol
O 0.4983 -0.3293 -1.7170
C 0.8974 -0.0684 -0.6086
C 2.2649 -0.4667 -0.1120
Cl 2.0797 -1.3100 1.4435
C 0.0810 0.8180 0.3389
O 0.6124 1.8076 0.7877
C -1.3270 0.4522 0.6423
C -2.2182 -0.0896 -0.3959
O -1.6160 -0.9427 0.5688
H 2.7331 -1.1340 -0.8260
H 2.8710 0.4182 0.0621
H -1.7484 0.9840 1.4861
H -3.2810 0.0659 -0.2663
H -1.8471 -0.2053 -1.4034

14
O=C(CCl)C(=O)[C@H]1CO1 conformer 2, 0.57 kcal/mol
O 1.5339 0.1178 -1.5408
C 1.2697 0.3305 -0.3824
C 2.3168 0.4977 0.6894
Cl 2.2430 -0.9588 1.7148
C -0.1871 0.4789 0.0708
O -0.4377 1.0835 1.0853
C -1.2273 -0.1272 -0.8116
C -2.3303 -0.8390 -0.1449
O -2.5215 0.4488 -0.7029
H 3.3003 0.5536 0.2384
H 2.1039 1.3533 1.3215
H -0.9171 -0.4183 -1.8049
H -2.8131 -1.6520 -0.6701
H -2.3337 -0.8688 0.9372

14
O=C(CCl)C(=O)[C@H]1CO1 conformer 3, 0.60 kcal/mol
O -1.6285 0.0967 -1.2282
C -0.8621 0.7559 -0.5735
C -0.7606 2.2626 -0.5996
Cl -1.9213 2.9878 -1.7055
C 0.1320 0.0771 0.3762
O 0.9364 0.7437 0.9839
C 0.0628 -1.4126 0.4640
C 1.3406 -2.1433 0.4902
O 0.5806 -1.9591 1.6704
H -0.9268 2.6510 0.4029
H 0.2458 2.5488 -0.8962
H -0.8208 -1.8880 0.0642
H 2.2562 -1.5674 0.4479
H 1.3656 -3.1531 0.1034

14
O=C(CCl)C(=O)[C@H]1CO1 conformer 4, 0.76 kcal/mol
O 1.7474 -0.6129 -0.8450
C 1.2907 0.1254 -0.0056
C 2.1348 1.0260 0.8585
Cl 1.7991 2.7007 0.3528
C -0.2167 0.1397 0.2578
O -0.6348 0.4793 1.3380
C -1.0857 -0.3809 -0.8411
C -2.1806 -1.2913 -0.4710
O -2.4343 0.0646 -0.7934
H 3.1849 0.8162 0.6929
H 1.8592 0.9383 1.9043
H -0.6417 -0.4512 -1.8240
H -2.5175 -2.0164 -1.1997
H -2.3047 -1.5376 0.5756